One bond to hydrogen stretched or pressed: calculated positions (Å) and forces (meV/Å, ±9); atoms in the order of the SMILES, hydrogens last

molecule,bond,relaxed length (Å),length (Å),"force on H, away from its neighbour (meV/Å)",energy above the relaxed shape (meV)
N#C[C@](O)(CO)Cc1ccco1,C5–H15,1.089,1.196,-2673,162
CC(C)C/N=C\Br,C1–H9,1.091,1.418,-4450,989
C=CC(=O)CCOC,C6–H14,1.095,1.423,-4201,944

N#C[C@](O)(CO)Cc1ccco1

atom x y z Fx Fy Fz
N1 -0.376 -1.205 -2.698 33 0 66
C2 0.011 -1.195 -1.607 -37 4 -82
C3 0.464 -1.207 -0.198 -105 -37 45
O4 1.784 -0.716 -0.093 1 3 -1
C5 0.539 -2.663 0.271 -2145 -1011 -31
O6 0.985 -2.737 1.601 -116 -42 -75
C7 -0.519 -0.398 0.664 4 17 -26
C8 -0.612 1.026 0.259 -6 -5 1
C9 -1.590 1.781 -0.296 51 25 7
C10 -1.037 3.090 -0.489 6 -50 18
C11 0.238 3.031 -0.043 -14 15 -13
O12 0.523 1.779 0.421 14 7 3
H13 1.756 0.248 -0.081 2 -28 6
H14 1.202 -3.204 -0.410 -96 -38 20
H15 -0.548 -3.161 0.226 2428 1116 81
H16 1.850 -2.318 1.625 26 21 -15
H17 -1.509 -0.844 0.579 -6 -6 3
H18 -0.188 -0.495 1.697 3 -2 8
H19 -2.579 1.444 -0.547 -28 -7 -7
H20 -1.525 3.952 -0.904 -11 24 -10
H21 1.036 3.747 0.019 -2 -6 2

CC(C)C/N=C\Br

atom x y z Fx Fy Fz
C1 1.559 -1.273 -0.396 581 -1663 3031
C2 0.138 -0.729 -0.425 13 -170 357
C3 -0.164 -0.049 -1.752 136 -28 -61
C4 -0.061 0.233 0.734 -37 31 65
N5 -1.445 0.673 0.825 12 -11 -39
C6 -1.819 1.499 1.676 9 22 19
Br7 -0.683 2.346 2.998 -13 -8 -16
H8 2.283 -0.464 -0.507 81 -102 270
H9 1.837 -1.941 0.824 -838 2097 -3835
H10 1.722 -1.977 -1.210 53 -177 242
H11 -0.562 -1.556 -0.287 8 11 -14
H12 0.540 0.768 -1.928 -8 7 -7
H13 -1.171 0.362 -1.760 -12 -9 32
H14 -0.073 -0.753 -2.579 -3 11 -4
H15 0.586 1.108 0.615 6 0 1
H16 0.215 -0.240 1.681 6 -8 -42
H17 -2.840 1.840 1.772 4 -4 2

C=CC(=O)CCOC

atom x y z Fx Fy Fz
C1 2.090 -2.443 0.842 12 35 -19
C2 0.772 -2.521 1.033 -25 11 2
C3 -0.189 -1.449 0.677 -101 -79 24
O4 -1.376 -1.608 0.896 93 -3 34
C5 0.330 -0.180 0.047 -188 -94 -265
C6 -0.778 0.799 -0.262 -1902 -1044 -2324
O7 -0.187 1.938 -0.848 -399 -543 87
C8 -1.159 2.906 -1.169 -33 125 -2
H9 2.550 -1.570 0.401 2 -13 5
H10 2.744 -3.255 1.122 10 -15 7
H11 0.317 -3.398 1.475 -1 12 -5
H12 0.870 -0.427 -0.869 5 2 9
H13 1.057 0.285 0.716 -27 54 26
H14 -1.726 0.215 -1.148 2766 1720 2654
H15 -1.314 1.071 0.652 -266 -103 -250
H16 -1.889 2.511 -1.881 34 -51 13
H17 -1.692 3.242 -0.275 4 -11 -8
H18 -0.643 3.751 -1.616 17 -6 15